Bond dissociation enthalpy by substituent (computed, isolated molecules, 298.15 K, ±3 kJ/mol)

substituent,molecule,product,bond dissociation enthalpy (kJ/mol)
acetamido,CC(=O)Nc1c[nH]c2cc(CO)ccc12,CC(=O)Nc1[c][nH]c2cc(CO)ccc12 + [H],487
methylthio,CSc1c[nH]c2cc(CO)ccc12,CSc1[c][nH]c2cc(CO)ccc12 + [H],501
ethynyl,C#Cc1c[nH]c2cc(CO)ccc12,C#Cc1[c][nH]c2cc(CO)ccc12 + [H],503
trifluoromethyl,OCc1ccc2c(C(F)(F)F)c[nH]c2c1,OCc1ccc2c(C(F)(F)F)[c][nH]c2c1 + [H],505
isopropyl,CC(C)c1c[nH]c2cc(CO)ccc12,CC(C)c1[c][nH]c2cc(CO)ccc12 + [H],498
acetyl,CC(=O)c1c[nH]c2cc(CO)ccc12,CC(=O)c1[c][nH]c2cc(CO)ccc12 + [H],497
formyl,O=Cc1c[nH]c2cc(CO)ccc12,O=Cc1[c][nH]c2cc(CO)ccc12 + [H],499
tert-butyl,CC(C)(C)c1c[nH]c2cc(CO)ccc12,CC(C)(C)c1[c][nH]c2cc(CO)ccc12 + [H],497
methylsulfonyl,CS(=O)(=O)c1c[nH]c2cc(CO)ccc12,CS(=O)(=O)c1[c][nH]c2cc(CO)ccc12 + [H],508
bromo,OCc1ccc2c(Br)c[nH]c2c1,OCc1ccc2c(Br)[c][nH]c2c1 + [H],504
acetoxy,CC(=O)Oc1c[nH]c2cc(CO)ccc12,CC(=O)Oc1[c][nH]c2cc(CO)ccc12 + [H],502
mercapto,OCc1ccc2c(S)c[nH]c2c1,OCc1ccc2c(S)[c][nH]c2c1 + [H],495
aminomethyl,NCc1c[nH]c2cc(CO)ccc12,NCc1[c][nH]c2cc(CO)ccc12 + [H],498
cyano,N#Cc1c[nH]c2cc(CO)ccc12,N#Cc1[c][nH]c2cc(CO)ccc12 + [H],505
chloro,OCc1ccc2c(Cl)c[nH]c2c1,OCc1ccc2c(Cl)[c][nH]c2c1 + [H],505
H,OCc1ccc2cc[nH]c2c1,OCc1ccc2c[c][nH]c2c1 + [H],498
cyclopropyl,OCc1ccc2c(C3CC3)c[nH]c2c1,OCc1ccc2c(C3CC3)[c][nH]c2c1 + [H],498
phenyl,OCc1ccc2c(-c3ccccc3)c[nH]c2c1,OCc1ccc2c(-c3ccccc3)[c][nH]c2c1 + [H],498
amino,Nc1c[nH]c2cc(CO)ccc12,Nc1[c][nH]c2cc(CO)ccc12 + [H],461
nitro,O=[N+]([O-])c1c[nH]c2cc(CO)ccc12,O=[N+]([O-])c1[c][nH]c2cc(CO)ccc12 + [H],510

substituent,molecule,product,bond dissociation enthalpy (kJ/mol)
aminomethyl,COC(=O)CC(=O)Nc1cccc(CN)c1,COC(=O)CC(=O)Nc1cc[c]c(CN)c1 + [H],474
formyl,COC(=O)CC(=O)Nc1cccc(C=O)c1,COC(=O)CC(=O)Nc1cc[c]c(C=O)c1 + [H],477
methylthio,COC(=O)CC(=O)Nc1cccc(SC)c1,COC(=O)CC(=O)Nc1cc[c]c(SC)c1 + [H],476
trifluoromethyl,COC(=O)CC(=O)Nc1cccc(C(F)(F)F)c1,COC(=O)CC(=O)Nc1cc[c]c(C(F)(F)F)c1 + [H],480
fluoro,COC(=O)CC(=O)Nc1cccc(F)c1,COC(=O)CC(=O)Nc1cc[c]c(F)c1 + [H],485
chloro,COC(=O)CC(=O)Nc1cccc(Cl)c1,COC(=O)CC(=O)Nc1cc[c]c(Cl)c1 + [H],482
acetamido,COC(=O)CC(=O)Nc1cccc(NC(C)=O)c1,COC(=O)CC(=O)Nc1cc[c]c(NC(C)=O)c1 + [H],471
acetoxy,COC(=O)CC(=O)Nc1cccc(OC(C)=O)c1,COC(=O)CC(=O)Nc1cc[c]c(OC(C)=O)c1 + [H],478
hydroxy,COC(=O)CC(=O)Nc1cccc(O)c1,COC(=O)CC(=O)Nc1cc[c]c(O)c1 + [H],480
cyclopropyl,COC(=O)CC(=O)Nc1cccc(C2CC2)c1,COC(=O)CC(=O)Nc1cc[c]c(C2CC2)c1 + [H],474
tert-butyl,COC(=O)CC(=O)Nc1cccc(C(C)(C)C)c1,COC(=O)CC(=O)Nc1cc[c]c(C(C)(C)C)c1 + [H],468
nitro,COC(=O)CC(=O)Nc1cccc([N+](=O)[O-])c1,COC(=O)CC(=O)Nc1cc[c]c([N+](=O)[O-])c1 + [H],486
methylsulfonyl,COC(=O)CC(=O)Nc1cccc(S(C)(=O)=O)c1,COC(=O)CC(=O)Nc1cc[c]c(S(C)(=O)=O)c1 + [H],481
ethyl,CCc1cccc(NC(=O)CC(=O)OC)c1,CCc1[c]ccc(NC(=O)CC(=O)OC)c1 + [H],474
vinyl,C=Cc1cccc(NC(=O)CC(=O)OC)c1,C=Cc1[c]ccc(NC(=O)CC(=O)OC)c1 + [H],473
H,COC(=O)CC(=O)Nc1ccccc1,COC(=O)CC(=O)Nc1cc[c]cc1 + [H],474
acetyl,COC(=O)CC(=O)Nc1cccc(C(C)=O)c1,COC(=O)CC(=O)Nc1cc[c]c(C(C)=O)c1 + [H],471
methoxy,COC(=O)CC(=O)Nc1cccc(OC)c1,COC(=O)CC(=O)Nc1cc[c]c(OC)c1 + [H],477
ethynyl,C#Cc1cccc(NC(=O)CC(=O)OC)c1,C#Cc1[c]ccc(NC(=O)CC(=O)OC)c1 + [H],480
mercapto,COC(=O)CC(=O)Nc1cccc(S)c1,COC(=O)CC(=O)Nc1cc[c]c(S)c1 + [H],477

substituent,molecule,product,bond dissociation enthalpy (kJ/mol)
tert-butyl,CC(=O)OC(N)C(=O)OCC(C)(C)C,CC(=O)O[CH]N + CC(C)(C)CO[C]=O,367
phenyl,CC(=O)OC(N)C(=O)OCc1ccccc1,CC(=O)O[CH]N + O=[C]OCc1ccccc1,365
dimethylamino,CC(=O)OC(N)C(=O)OCN(C)C,CC(=O)O[CH]N + CN(C)CO[C]=O,360
methoxy,COCOC(=O)C(N)OC(C)=O,COCO[C]=O + CC(=O)O[CH]N,362
methyl,CCOC(=O)C(N)OC(C)=O,CCO[C]=O + CC(=O)O[CH]N,366
fluoro,CC(=O)OC(N)C(=O)OCF,CC(=O)O[CH]N + O=[C]OCF,361
chloro,CC(=O)OC(N)C(=O)OCCl,CC(=O)O[CH]N + O=[C]OCCl,366
acetoxy,CC(=O)OCOC(=O)C(N)OC(C)=O,CC(=O)OCO[C]=O + CC(=O)O[CH]N,372
formyl,CC(=O)OC(N)C(=O)OCC=O,CC(=O)O[CH]N + O=[C]OCC=O,376
hydroxymethyl,CC(=O)OC(N)C(=O)OCCO,CC(=O)O[CH]N + O=[C]OCCO,368
amino,CC(=O)OC(N)C(=O)OCN,CC(=O)O[CH]N + NCO[C]=O,362
cyano,CC(=O)OC(N)C(=O)OCC#N,CC(=O)O[CH]N + N#CCO[C]=O,375
ethynyl,C#CCOC(=O)C(N)OC(C)=O,C#CCO[C]=O + CC(=O)O[CH]N,368
carbamoyl,CC(=O)OC(N)C(=O)OCC(N)=O,CC(=O)O[CH]N + NC(=O)CO[C]=O,373
methoxycarbonyl,COC(=O)COC(=O)C(N)OC(C)=O,COC(=O)CO[C]=O + CC(=O)O[CH]N,374
acetyl,CC(=O)COC(=O)C(N)OC(C)=O,CC(=O)CO[C]=O + CC(=O)O[CH]N,372
vinyl,C=CCOC(=O)C(N)OC(C)=O,C=CCO[C]=O + CC(=O)O[CH]N,367
trifluoromethyl,CC(=O)OC(N)C(=O)OCC(F)(F)F,CC(=O)O[CH]N + O=[C]OCC(F)(F)F,372
isopropyl,CC(=O)OC(N)C(=O)OCC(C)C,CC(=O)O[CH]N + CC(C)CO[C]=O,368
carboxy,CC(=O)OC(N)C(=O)OCC(=O)O,CC(=O)O[CH]N + O=[C]OCC(=O)O,371